Reaction energies (computed, gas phase, 298.15 K, from a machine-learned potential, ±3 kJ/mol)

reaction                                                     heat of reaction (kJ/mol)
OCCn1cnnc1O + C = CCn1cnnc1O + CO                            24.6
OCCn1cnnc1O + O[N+](=O)[O-] = O=[N+]([O-])c1nnc(O)n1CCO + O  -93.7
O=S(=O)(CO)NCCl + ClCl = O=S(=O)(NCCl)C(O)Cl + Cl            -115.1
O=S(=O)(CO)NCCl + ClCl = O=S(=O)(CO)NC(Cl)Cl + Cl            -101.5
C1NC2CSOC2N1 + ClCl = ClC1NC2CSOC2N1 + Cl                    -150.7
C1NC2CSOC2N1 + ClCl = ClC12NCNC1CSO2 + Cl                    -130.2
C=CC1=NCCO1 + ClCl = C=CC1=NC(Cl)CO1 + Cl                    -128.9
C=CC1=NCCO1 + BrBr = BrCC(Br)C1=NCCO1                        -104.0
CCCOCC(=O)O + CO = CCCOCC(=O)OC + O                          -21.1
CCCOCC(=O)O = CCCOC + O=C=O                                  -30.3
CC(C)C(=O)CC1CC1 + O = CC(C)C(O)(O)CC1CC1                    -27.7
CC(C)C(=O)CC1CC1 + C = CC + CCC(=O)CC1CC1                    12.2